**Effects of one substituent, computed (isolated molecules, 298.15 K, ±2 kJ/mol)**

Bond dissociation enthalpy:

substituent: molecule; product; bond dissociation enthalpy (kJ/mol)
- isopropyl: CC(=O)Oc1cccc(C(=O)CC(C)C)c1; CC(=O)Oc1c[c]ccc1 + CC(C)C[C]=O; 410
- mercapto: CC(=O)Oc1cccc(C(=O)CS)c1; CC(=O)Oc1c[c]ccc1 + O=[C]CS; 411
- methoxycarbonyl: COC(=O)CC(=O)c1cccc(OC(C)=O)c1; COC(=O)C[C]=O + CC(=O)Oc1c[c]ccc1; 414
- ethynyl: C#CCC(=O)c1cccc(OC(C)=O)c1; C#CC[C]=O + CC(=O)Oc1c[c]ccc1; 415
- hydroxymethyl: CC(=O)Oc1cccc(C(=O)CCO)c1; CC(=O)Oc1c[c]ccc1 + O=[C]CCO; 416

Deprotonation enthalpy:

substituent: molecule; product; deprotonation enthalpy (kJ/mol)
- formyl: N#Cc1cccc(C(=O)CC=O)c1; N#Cc1cccc(C(=O)[CH-]C=O)c1; 1362
- phenyl: N#Cc1cccc(C(=O)Cc2ccccc2)c1; N#Cc1cccc(C(=O)[CH-]c2ccccc2)c1; 1410
- aminomethyl: N#Cc1cccc(C(=O)CCN)c1; N#Cc1cccc(C(=O)[CH-]CN)c1; 1453
- dimethylamino: CN(C)CC(=O)c1cccc(C#N)c1; CN(C)[CH-]C(=O)c1cccc(C#N)c1; 1461
- H: CC(=O)c1cccc(C#N)c1; [CH2-]C(=O)c1cccc(C#N)c1; 1476

substituent: molecule; product; deprotonation enthalpy (kJ/mol)
- carboxy: O=C(O)N1CC(C(F)(F)F)CC1=O; O=C(O)N1CC(C(F)(F)F)[CH-]C1=O; 1416
- methylsulfonyl: CS(=O)(=O)N1CC(C(F)(F)F)CC1=O; CS(=O)(=O)N1CC(C(F)(F)F)[CH-]C1=O; 1446
- carbamoyl: NC(=O)N1CC(C(F)(F)F)CC1=O; NC(=O)N1CC(C(F)(F)F)[CH-]C1=O; 1458
- acetyl: CC(=O)N1CC(C(F)(F)F)CC1=O; CC(=O)N1CC(C(F)(F)F)[CH-]C1=O; 1460
- aminomethyl: NCN1CC(C(F)(F)F)CC1=O; NCN1CC(C(F)(F)F)[CH-]C1=O; 1509